Bonds broken and formed, calculated (gas phase, 298.15 K, bond dissociation enthalpies in kJ/mol, ±2 kJ/mol):

CCc1ccc(N)cn1 + Br -> NBr + CCc1ccccn1
Broken: N-C in CCc1ccc(N)cn1 434.9, Br-H in Br 364.7
Formed: N-Br in NBr 217.8, C-H in CCc1ccccn1 474.8
ΔH = 799.6 - 692.6 = 107.0 kJ/mol

CCc1ccc(NC(C)=O)nc1 + ClCl -> CCc1ccc(NC(C)=O)nc1Cl + Cl
Broken: C-H in CCc1ccc(NC(C)=O)nc1 450.2, Cl-Cl in ClCl 242.0
Formed: C-Cl in CCc1ccc(NC(C)=O)nc1Cl 392.1, H-Cl in Cl 431.1
ΔH = 692.2 - 823.2 = -131.0 kJ/mol

CCc1ccc(OC)nc1 + [H][H] -> CCc1cccnc1 + CO
Broken: C-O in CCc1ccc(OC)nc1 436.0, H-H in [H][H] 435.4
Formed: C-H in CCc1cccnc1 449.4, O-H in CO 438.1
ΔH = 871.4 - 887.5 = -16.1 kJ/mol

CCc1ccc(S)nc1 + Br -> CCc1ccc(Br)nc1 + S
Broken: C-S in CCc1ccc(S)nc1 355.8, Br-H in Br 364.7
Formed: C-Br in CCc1ccc(Br)nc1 325.5, S-H in S 380.5
ΔH = 720.5 - 706.0 = 14.5 kJ/mol

CCc1ccc(SC)cn1 + S -> CCS + CSc1cccnc1
Broken: C-C in CCc1ccc(SC)cn1 415.3, S-H in S 380.5
Formed: C-S in CCS 310.7, C-H in CSc1cccnc1 451.0
ΔH = 795.8 - 761.7 = 34.1 kJ/mol